# Geometry (computed, isolated molecules, Å, at the energy minimum)

## C=C/C=C(/C(=O)C(F)F)c1ccco1, C10H8F2O2

22
C10H8F2O2
F -1.9716 -0.1863 2.7983
C 2.8556 -0.5002 -1.3528
C -1.1445 -1.3480 0.8714
F -3.3034 -0.3453 1.0693
H 3.7437 0.0724 -1.5444
H 3.0522 -2.4878 -2.2059
C -0.1081 2.1728 -0.2381
H -1.5586 1.2150 0.9978
H 0.7215 2.0444 -0.9146
O -0.9534 -2.5372 0.7179
C 0.8518 -0.7519 -0.4973
C 2.4764 -1.7639 -1.6580
H -0.1669 4.2749 -0.4551
C -0.5907 3.3993 0.0131
C 1.1752 -1.9347 -1.0966
H 0.5584 -2.8120 -1.1224
C -0.6972 1.0053 0.3798
C -0.3168 -0.2939 0.2444
C -2.3390 -0.9914 1.7715
H -1.4167 3.5467 0.6962
H -2.7526 -1.9129 2.1742
O 1.8847 0.1348 -0.6487

Rotational constants (GHz): 0.952, 0.518, 0.362

## C=C/C=C(/C(=O)C(F)F)c1ccncc1, C11H9F2NO

24
C11H9F2NO
N -0.3510 -0.0493 -3.7663
H 1.3087 1.1511 -3.9359
C 1.0083 0.5910 -1.8875
C 0.1936 -0.1186 -1.0083
F 1.3223 -1.6001 2.9808
C 1.8031 -0.6281 0.8569
H -2.3499 0.9094 3.1173
C 0.4646 -0.1535 0.4478
C -1.1172 -0.7394 -2.9197
C -2.6065 1.0921 2.0822
O 2.6689 -0.9336 0.0625
C 2.1717 -0.7586 2.3412
C -0.4449 0.2301 1.3746
C 0.6921 0.5982 -3.2394
C -0.8902 -0.8058 -1.5504
H -1.9546 -1.2677 -3.3573
H -3.5747 1.5225 1.8755
H 3.1849 -1.1435 2.4254
F 2.1013 0.4443 2.9643
H -2.0204 0.9783 0.0652
H -0.1897 0.1499 2.4226
H 1.8730 1.1301 -1.5303
C -1.7506 0.7908 1.0955
H -1.5430 -1.3896 -0.9164

Rotational constants (GHz): 0.887, 0.414, 0.318

## C=C/C=C(\C(=O)C(N)=O)C1CCC1, C10H13NO2

26
C10H13NO2
C -2.2562 0.7632 -0.8824
C 0.7771 -1.6271 1.5518
H -0.9343 -1.6815 0.2080
O -0.4168 2.2436 -1.0761
C 1.4183 -0.0430 -0.9331
H -0.8589 -2.4128 2.7749
H -2.5782 2.7553 -1.0718
O -2.6623 -0.3819 -0.9057
H -4.0088 1.7586 -1.1283
H 3.8581 -0.2038 -2.0167
C 0.1833 0.0346 -0.3933
C -0.9426 -0.3937 1.9413
H -2.0288 -0.3534 1.9647
C -0.2740 -0.9382 0.6533
C -0.7552 1.1083 -0.7967
H 0.1583 -1.2946 3.7034
H -0.5323 0.5811 2.2099
H 1.6309 -0.9704 1.7213
H 3.6634 1.2033 -3.1996
C 3.2390 0.5859 -2.4224
C -0.2322 -1.5247 2.7157
N -3.0282 1.8660 -0.9479
H 1.1325 -2.6128 1.2594
C 1.9938 0.7911 -1.9715
H 1.3982 1.5956 -2.3763
H 2.0558 -0.8489 -0.5819

Rotational constants (GHz): 0.809, 0.725, 0.429